Computed electron affinities of radicals (gas phase, 298.15 K, ±2 kJ/mol)

{"radical": "CC1[CH]C(=O)N(C(F)(F)F)CC1", "anion": "CC1[CH-]C(=O)N(C(F)(F)F)CC1", "electron_affinity_kj_per_mol": 191}